# Computed conformers (isolated molecules, atoms numbered as in the SMILES, hydrogens last, from a machine-learned potential, ±0.1 kcal/mol)

## CN(C)[C@@H]1CC[C@H](C=O)C1

conformer,shape,relative energy (kcal/mol)
1,C1-N2-C4-C5 -58°; C6-C7-C8-O9 7°,0.00
2,C1-N2-C4-C5 -62°; C6-C7-C8-O9 124°,0.14
3,C1-N2-C4-C5 -170°; C6-C7-C8-O9 -117°,1.43
4,C1-N2-C4-C5 49°; C6-C7-C8-O9 2°,1.78
5,C1-N2-C4-C5 62°; C6-C7-C8-O9 3°,1.95

## CN(C)[C@@H]1CC[C@H](CC(=O)O)C1

conformer,shape,relative energy (kcal/mol)
1,C1-N2-C4-C5 175°; C6-C7-C8-C9 174°; C7-C8-C9-O10 -11°; C8-C9-O11-H27 179°,0.00
2,C1-N2-C4-C5 176°; C6-C7-C8-C9 67°; C7-C8-C9-O10 15°; C8-C9-O11-H27 -178°,0.06
3,C1-N2-C4-C5 175°; C6-C7-C8-C9 -178°; C7-C8-C9-O10 117°; C8-C9-O11-H27 179°,0.59
4,C1-N2-C4-C5 175°; C6-C7-C8-C9 59°; C7-C8-C9-O10 -117°; C8-C9-O11-H27 -179°,0.65
5,C1-N2-C4-C5 -56°; C6-C7-C8-C9 65°; C7-C8-C9-O10 8°; C8-C9-O11-H27 -179°,1.05

## CN(C)[C@@H]1CC[C@@H](CCl)C1

conformer,shape,relative energy (kcal/mol)
1,C1-N2-C4-C5 -60°; C6-C7-C8-Cl9 64°,0.00
2,C1-N2-C4-C5 179°; C6-C7-C8-Cl9 -62°,0.18
3,C1-N2-C4-C5 179°; C6-C7-C8-Cl9 -176°,0.19
4,C1-N2-C4-C5 -179°; C6-C7-C8-Cl9 58°,1.01
5,C1-N2-C4-C5 67°; C6-C7-C8-Cl9 -63°,2.04